Geometry and vibrations (computed, isolated molecules, Å, at the energy minimum)

O=C(/C=C(\COc1nnon1)OCc1cocn1)CCl, C10H9ClN4O5:

29
O=C(/C=C(\COc1nnon1)OCc1cocn1)CCl
C -0.6424 2.0421 -0.6888
C 0.0725 -3.2907 1.4203
H 2.2640 -0.8367 -0.5339
H 0.0653 -3.9203 2.2914
C -0.7748 -2.3768 -0.3231
Cl 2.9556 1.1879 3.3345
C -1.8591 0.8599 -2.3180
H -0.2432 2.6174 -1.5225
C 0.8775 0.8859 0.9896
H -1.5613 -2.1551 -1.0215
C 0.3461 1.0080 -0.2418
H 0.9504 2.0692 4.2093
H 1.4971 -1.4435 -2.0065
O -1.0684 -3.2237 0.7054
O -2.2855 -0.3418 -3.9764
C 0.5088 -1.9765 -0.1772
N -2.4569 -0.2528 -2.6257
C 1.3081 -1.0389 -1.0163
C 0.5877 1.7712 2.1259
H -0.9241 2.6898 0.1289
O 0.5991 0.1780 -1.2724
O -0.0910 2.7803 2.0958
N -1.5541 0.7516 -4.4105
H 0.8011 0.3510 3.7371
O -1.8518 1.3642 -1.0982
C 1.1832 1.3292 3.4530
N 1.0424 -2.5757 0.9607
N -1.2997 1.4766 -3.4185
H 1.5536 0.0703 1.1995

Vibrational wavenumbers, cm⁻¹: 16, 30, 34, 40, 42, 51, 55, 66, 122, 131, 147, 172, 229, 260, 278, 333, 354, 388, 401, 417, 509, 564, 578, 629, 639, 658, 670, 678, 727, 744, 755, 771, 796, 819, 848, 860, 863, 932, 933, 940, 949, 995, 1007, 1014, 1040, 1052, 1092, 1097, 1114, 1130, 1156, 1211, 1248, 1260, 1267, 1281, 1297, 1327, 1344, 1361, 1374, 1415, 1437, 1471, 1484, 1513, 1520, 1552, 1627, 1631, 1668, 1744, 3075, 3087, 3094, 3136, 3177, 3209, 3212, 3281, 3288
Zero-point energy: 5.500 eV
Entropy at 298.15 K (vibrations below 60 cm^-1 counted as 60): 591.1 J/(mol K)
Rotational constants (GHz): 0.442, 0.208, 0.161

C(=C/c1ccco1)/C=N/c1ccccc1, C13H11NO:

26
C(=C/c1ccco1)/C=N/c1ccccc1
H 4.2171 -0.2866 0.3860
C 1.4670 1.6980 0.4463
H 5.2226 1.7950 -0.4972
H -3.9139 -0.1477 1.0164
H -4.6930 -2.5201 0.0409
N 0.1031 1.7282 0.7970
H 1.8266 -0.3452 1.0043
C -2.9071 -0.2937 0.6463
C -2.7469 -1.5511 -0.0354
H -2.3414 1.5648 1.4224
H 1.4263 3.7609 -0.1038
C 4.1745 1.7671 -0.2364
C -1.7087 -3.1343 -1.1370
H -3.3873 -4.4987 -1.3383
C 3.6077 0.5969 0.2564
C -2.0112 0.6885 0.8809
C 2.0463 2.8799 -0.0187
C -2.9844 -3.5670 -0.9848
H -0.8377 -3.5554 -1.6032
H -0.2114 -0.1300 -0.0730
H 3.8243 3.8240 -0.7446
C 2.2601 0.5574 0.5956
C -0.6156 0.7111 0.4876
C 3.3879 2.9079 -0.3727
O -1.5422 -1.9118 -0.5674
C -3.6628 -2.5380 -0.2677

Vibrational wavenumbers, cm⁻¹: 31, 42, 48, 96, 139, 182, 206, 242, 292, 339, 417, 435, 487, 535, 578, 603, 625, 643, 677, 706, 749, 752, 781, 796, 835, 848, 855, 884, 900, 924, 943, 984, 990, 1001, 1009, 1018, 1034, 1045, 1098, 1102, 1111, 1170, 1185, 1188, 1236, 1240, 1245, 1315, 1318, 1350, 1365, 1428, 1431, 1484, 1518, 1530, 1590, 1626, 1638, 1653, 1677, 3114, 3173, 3179, 3186, 3193, 3195, 3203, 3210, 3260, 3271, 3293
Zero-point energy: 5.607 eV
Entropy at 298.15 K (vibrations below 60 cm^-1 counted as 60): 466.6 J/(mol K)
Rotational constants (GHz): 1.524, 0.256, 0.226

C(=C/c1ccco1)/C=N\c1ccccc1, C13H11NO:

26
C(=C/c1ccco1)/C=N\c1ccccc1
C -1.2520 1.4413 0.3548
C 1.2123 -3.0996 0.6934
H -2.7742 2.3870 -3.7400
C -1.9682 2.1496 -0.6730
C 2.3609 -0.9888 0.4949
H 3.7656 -2.9017 2.9182
C 3.0889 -2.6072 2.1293
H 1.9602 -4.4329 2.1898
H -0.0392 -0.0232 1.1986
H -0.8845 -0.2806 -1.7803
N 0.4866 -1.5200 -0.9852
C -0.5065 0.3181 0.2849
H 0.4353 -3.7692 0.3525
H -2.9375 3.8205 0.3287
H 2.4717 -0.0314 0.0039
C 2.0741 -3.4669 1.7183
O -1.9382 1.7265 -1.9703
C -2.6999 2.5918 -2.6883
C -3.2161 3.5579 -1.8889
H -3.8523 4.3674 -2.1976
C -2.7400 3.2733 -0.5760
H -1.3439 1.9173 1.3233
C -0.2978 -0.5080 -0.8990
H 4.0244 -0.7012 1.8110
C 3.2322 -1.3717 1.5081
C 1.3382 -1.8483 0.0888

Vibrational wavenumbers, cm⁻¹: 20, 38, 51, 79, 110, 189, 216, 255, 270, 406, 418, 439, 498, 569, 575, 604, 626, 672, 691, 709, 742, 754, 790, 795, 808, 836, 850, 886, 900, 920, 944, 972, 982, 999, 1003, 1016, 1034, 1045, 1089, 1096, 1108, 1170, 1185, 1187, 1219, 1238, 1244, 1312, 1321, 1350, 1396, 1431, 1440, 1482, 1517, 1528, 1588, 1625, 1644, 1654, 1672, 3169, 3179, 3180, 3185, 3193, 3194, 3201, 3210, 3259, 3271, 3292
Zero-point energy: 5.613 eV
Entropy at 298.15 K (vibrations below 60 cm^-1 counted as 60): 466.7 J/(mol K)
Rotational constants (GHz): 2.231, 0.234, 0.224

C(=C\c1ccco1)/C=N/c1ccccc1, C13H11NO:

26
C(=C\c1ccco1)/C=N/c1ccccc1
H -3.8356 -0.5319 -3.3771
C -2.3468 0.3778 -4.6276
C -0.0536 0.0235 -0.2550
H -1.0437 0.4453 -0.0502
H -2.2862 -0.9194 -1.4934
C -0.5981 -0.0431 -2.4910
C 1.2075 -0.0863 3.3161
C 0.4158 0.0986 2.1319
N 0.3267 -0.2456 -1.4477
H 3.9915 -1.0663 4.4930
C -0.1340 0.5249 -3.6787
H 2.2769 -0.1659 6.4189
C 2.1137 -0.2196 5.3578
H -0.5728 0.5107 2.2964
H -3.0228 0.5402 -5.4549
C 0.9465 0.1648 4.6326
C -1.0088 0.7491 -4.7325
H 1.7957 -0.6078 0.6851
H 0.9102 0.7938 -3.7508
H 0.0324 0.5741 5.0251
H -0.6447 1.2058 -5.6422
C -2.8038 -0.2201 -3.4589
C -1.9370 -0.4294 -2.3921
C 0.8143 -0.1975 0.8802
O 2.4630 -0.6017 3.1839
C 2.9936 -0.6740 4.4309

Vibrational wavenumbers, cm⁻¹: 38, 42, 50, 93, 119, 188, 212, 244, 283, 351, 390, 418, 483, 491, 542, 604, 625, 634, 678, 707, 754, 761, 783, 815, 848, 852, 866, 884, 899, 923, 951, 978, 984, 1001, 1007, 1017, 1034, 1045, 1098, 1103, 1169, 1174, 1188, 1192, 1224, 1240, 1283, 1304, 1311, 1321, 1350, 1385, 1429, 1484, 1518, 1527, 1596, 1626, 1641, 1666, 1685, 3026, 3168, 3179, 3186, 3194, 3200, 3203, 3210, 3258, 3270, 3292
Zero-point energy: 5.598 eV
Entropy at 298.15 K (vibrations below 60 cm^-1 counted as 60): 468.5 J/(mol K)
Rotational constants (GHz): 3.048, 0.178, 0.171

COc1ccc(NC(=O)NC2(B(O)O)CCCC2)c(OC)c1C, C15H23BN2O5:

46
COc1ccc(NC(=O)NC2(B(O)O)CCCC2)c(OC)c1C
H 2.8362 1.5013 6.5956
N 0.1056 0.5136 -0.1927
H -1.0309 3.7533 3.2277
H -0.7037 -2.8878 -1.5517
C -2.4025 -2.1596 -2.7656
H -0.9496 2.7986 4.7196
O 1.6624 -3.2578 -3.8411
C 0.4877 -0.4682 -1.0677
C -0.0762 1.7329 1.8393
C 0.2994 2.0813 3.1266
H 2.8109 -0.1966 3.4645
O 1.2835 -1.3547 -0.8077
H -3.1102 -2.9790 -2.8750
O 1.6656 1.7430 4.9863
C 2.7381 1.0639 5.6075
H -0.9247 0.2066 -2.3675
H 2.5813 -3.3788 -4.0895
H -3.1237 2.4408 0.9972
H -2.7365 -0.2511 -3.7857
H 2.5299 -0.0032 5.7011
H 3.6677 1.2030 5.0531
H -0.5838 -0.2402 -4.8653
H -2.5688 1.9865 2.6255
H 2.1232 -0.7460 1.1690
B 1.4041 -1.9596 -3.5255
O -1.1081 2.4016 1.2041
C 0.5767 0.7246 1.1114
H -0.7994 -3.5719 -3.1689
N -0.0892 -0.3558 -2.3185
C 1.3536 1.3643 3.7133
C -0.3719 3.1889 3.8812
C -0.8820 -1.2008 -4.4455
H -2.7159 -1.5901 -1.8899
O 2.3955 -1.0361 -3.6720
C 1.6195 0.0359 1.7110
C -2.3851 1.8738 1.5567
H -2.4496 0.8159 1.2938
C -0.0885 -1.5544 -3.1757
H 2.1141 -0.1726 -3.3635
C -2.3632 -1.2500 -4.0175
H -0.5245 1.2303 -0.5118
H -2.9908 -1.6314 -4.8203
C 2.0006 0.3555 3.0154
H 0.3731 3.8632 4.2991
C -0.9642 -2.6662 -2.5846
H -0.6854 -1.9668 -5.1962

Vibrational wavenumbers, cm⁻¹: 13, 19, 31, 60, 69, 75, 82, 93, 103, 123, 129, 144, 152, 159, 175, 179, 198, 221, 250, 258, 267, 292, 318, 334, 346, 350, 386, 413, 418, 456, 475, 494, 535, 539, 549, 576, 583, 594, 617, 649, 652, 668, 692, 717, 771, 772, 779, 808, 826, 828, 849, 890, 902, 944, 955, 957, 972, 1004, 1018, 1036, 1038, 1046, 1055, 1061, 1066, 1086, 1117, 1144, 1147, 1183, 1185, 1192, 1210, 1218, 1220, 1224, 1232, 1249, 1257, 1263, 1292, 1300, 1316, 1327, 1335, 1352, 1376, 1406, 1414, 1434, 1444, 1478, 1488, 1488, 1493, 1496, 1500, 1501, 1502, 1506, 1511, 1518, 1519, 1528, 1531, 1574, 1647, 1665, 1749, 3021, 3022, 3040, 3046, 3053, 3057, 3066, 3089, 3091, 3094, 3104, 3110, 3114, 3125, 3144, 3150, 3155, 3220, 3252, 3580, 3615, 3855, 3858
Zero-point energy: 10.446 eV
Entropy at 298.15 K (vibrations below 60 cm^-1 counted as 60): 684.3 J/(mol K)
Rotational constants (GHz): 0.513, 0.121, 0.105

C[Si](C)(C)[C@@H]1NC(=O)[C@@H]1[N+](=O)[O-], C6H12N2O3Si:

24
C[Si](C)(C)[C@@H]1NC(=O)[C@@H]1[N+](=O)[O-]
C 2.2852 -0.2449 -1.2671
H -0.5838 0.7564 -2.4360
H 1.9933 2.2308 0.7468
C -0.1324 -1.1362 0.2193
C -1.2396 -1.1361 1.3054
H -1.1213 1.8410 -1.1523
H 0.4688 1.9268 1.5745
C 1.3089 1.4463 1.0744
C -2.1882 -1.6620 0.1924
H 0.6276 -1.8766 0.4880
H 0.3630 2.1873 -2.0509
N -1.6449 0.1817 1.8456
H 1.8402 0.8361 1.8068
H 2.8798 0.5653 -1.6915
C -0.2463 1.3927 -1.6163
H -1.1391 -1.9552 -1.6636
H 2.0107 -0.9120 -2.0865
O -1.9482 1.0428 1.0321
Si 0.7760 0.4326 -0.3956
H -1.0859 -1.7958 2.1505
O -1.6417 0.3226 3.0568
O -3.3568 -1.9136 0.1333
N -1.1509 -1.7267 -0.6834
H 2.9256 -0.8033 -0.5827

Vibrational wavenumbers, cm⁻¹: 33, 48, 56, 108, 120, 140, 148, 155, 167, 181, 206, 215, 227, 295, 346, 371, 441, 514, 569, 597, 649, 685, 703, 708, 723, 762, 781, 806, 828, 869, 872, 875, 934, 947, 992, 1074, 1166, 1203, 1261, 1292, 1293, 1298, 1302, 1322, 1376, 1411, 1455, 1459, 1462, 1468, 1475, 1480, 1613, 1873, 3019, 3025, 3030, 3034, 3105, 3106, 3107, 3112, 3126, 3149, 3169, 3624
Zero-point energy: 5.019 eV
Entropy at 298.15 K (vibrations below 60 cm^-1 counted as 60): 506.6 J/(mol K)
Rotational constants (GHz): 1.142, 0.685, 0.542